Reaction enthalpies from bond strengths (computed, gas phase, 298.15 K, bond dissociation enthalpies in kJ/mol, ±2 kJ/mol)

C=CCCOCC(C)C + hydrogen fluoride (F) → CC(C)COCF + propene (C=CC); broken C-C in C=CCCOCC(C)C 301.8, F-H in hydrogen fluoride (F) 570.3; formed C-F in CC(C)COCF 484.9, C-H in propene (C=CC) 365.6; ΔH 872.1 - 850.5 = 21.6 kJ/mol

CNC(=O)C(N)CO + methane (C) → CC(=O)C(N)CO + methylamine (CN); broken C-N in CNC(=O)C(N)CO 417.2, C-H in methane (C) 438.0; formed C-C in CC(=O)C(N)CO 358.5, N-H in methylamine (CN) 416.3; ΔH 855.2 - 774.8 = 80.4 kJ/mol